Calculated conformers (isolated molecules, atoms numbered as in the SMILES, hydrogens last, ±0.4 kJ/mol)

COC(=O)C[C@@H](Br)CC=O

conformer: shape, energy above the lowest (kJ/mol)
- 1: C1-O2-C3-O4 1°; O2-C3-C5-C6 125°; C3-C5-C6-Br7 -62°; C5-C6-C8-C9 66°; C6-C8-C9-O10 5°, 0.00
- 2: C1-O2-C3-O4 -5°; O2-C3-C5-C6 -90°; C3-C5-C6-Br7 -179°; C5-C6-C8-C9 84°; C6-C8-C9-O10 14°, 2.08
- 3: C1-O2-C3-O4 0°; O2-C3-C5-C6 -179°; C3-C5-C6-Br7 170°; C5-C6-C8-C9 168°; C6-C8-C9-O10 -13°, 3.00
- 4: C1-O2-C3-O4 2°; O2-C3-C5-C6 46°; C3-C5-C6-Br7 58°; C5-C6-C8-C9 70°; C6-C8-C9-O10 3°, 3.31
- 5: C1-O2-C3-O4 0°; O2-C3-C5-C6 175°; C3-C5-C6-Br7 173°; C5-C6-C8-C9 -56°; C6-C8-C9-O10 9°, 4.54

19
COC(=O)C[C@@H](Br)CC=O conformer 1, 0.00 kJ/mol
C -1.077 -3.127 -0.498
O -0.240 -2.071 -0.987
C -0.055 -1.068 -0.123
O -0.533 -1.047 0.986
C 0.832 0.006 -0.697
C 0.204 1.392 -0.666
Br -1.416 1.384 -1.771
C -0.155 1.927 0.706
C 1.050 2.186 1.567
O 2.194 2.072 1.196
H -2.055 -2.736 -0.232
H -1.154 -3.836 -1.314
H -0.626 -3.591 0.375
H 1.743 0.045 -0.096
H 1.100 -0.253 -1.717
H 0.871 2.083 -1.173
H -0.690 2.875 0.610
H -0.818 1.243 1.236
H 0.825 2.514 2.597

19
COC(=O)C[C@@H](Br)CC=O conformer 2, 2.08 kJ/mol
C 1.374 -0.205 -2.502
O 0.964 -0.953 -1.349
C 1.112 -0.309 -0.190
O 1.627 0.776 -0.077
C 0.510 -1.084 0.956
C -0.955 -0.702 1.146
Br -1.637 -1.720 2.671
C -1.175 0.779 1.396
C -1.237 1.594 0.129
O -1.368 1.123 -0.975
H 1.181 -0.851 -3.349
H 2.430 0.041 -2.434
H 0.789 0.708 -2.571
H 1.066 -0.834 1.858
H 0.585 -2.151 0.765
H -1.550 -1.033 0.301
H -0.400 1.192 2.045
H -2.127 0.943 1.906
H -1.191 2.686 0.273

19
COC(=O)C[C@@H](Br)CC=O conformer 3, 3.00 kJ/mol
C -1.214 2.040 -2.557
O -0.966 0.683 -2.164
C -0.633 0.528 -0.876
O -0.539 1.442 -0.095
C -0.410 -0.929 -0.555
C -0.064 -1.150 0.905
Br -0.121 -3.077 1.242
C 1.299 -0.624 1.296
C 1.527 -0.586 2.784
O 0.656 -0.722 3.605
H -1.501 1.990 -3.600
H -2.012 2.466 -1.955
H -0.315 2.638 -2.432
H 0.376 -1.315 -1.206
H -1.319 -1.469 -0.818
H -0.826 -0.735 1.558
H 1.397 0.409 0.946
H 2.096 -1.202 0.824
H 2.568 -0.389 3.096

19
COC(=O)C[C@@H](Br)CC=O conformer 4, 3.31 kJ/mol
C 3.109 -1.154 -0.140
O 1.712 -0.841 -0.160
C 1.422 0.368 -0.663
O 2.245 1.124 -1.107
C -0.061 0.635 -0.629
C -0.722 0.273 0.687
Br 0.130 1.279 2.136
C -2.204 0.585 0.707
C -3.021 -0.305 -0.191
O -2.575 -1.225 -0.833
H 3.515 -1.132 -1.148
H 3.179 -2.149 0.282
H 3.642 -0.435 0.476
H -0.527 0.030 -1.410
H -0.209 1.688 -0.861
H -0.540 -0.769 0.930
H -2.390 1.626 0.427
H -2.607 0.473 1.717
H -4.100 -0.071 -0.222

COC(=O)C[C@@H](CC=O)C(F)(F)F

- 1: C1-O2-C3-O4 5°; O2-C3-C5-C6 89°; C3-C5-C6-C7 57°; C5-C6-C7-C8 -87°; C6-C7-C8-O9 -12°, 0.00
- 2: C1-O2-C3-O4 -1°; O2-C3-C5-C6 -164°; C3-C5-C6-C7 80°; C5-C6-C7-C8 -63°; C6-C7-C8-O9 110°, 3.69
- 3: C1-O2-C3-O4 1°; O2-C3-C5-C6 178°; C3-C5-C6-C7 69°; C5-C6-C7-C8 -150°; C6-C7-C8-O9 7°, 5.27
- 4: C1-O2-C3-O4 1°; O2-C3-C5-C6 89°; C3-C5-C6-C7 67°; C5-C6-C7-C8 -146°; C6-C7-C8-O9 12°, 7.49
- 5: C1-O2-C3-O4 2°; O2-C3-C5-C6 66°; C3-C5-C6-C7 -66°; C5-C6-C7-C8 -66°; C6-C7-C8-O9 -6°, 8.91

COC(=O)C[C@@H](CC=O)OC

- 1: C1-O2-C3-O4 -1°; O2-C3-C5-C6 150°; C3-C5-C6-C7 177°; C5-C6-C7-C8 -171°; C6-C7-C8-O9 13°, 0.00
- 2: C1-O2-C3-O4 -1°; O2-C3-C5-C6 -118°; C3-C5-C6-C7 -65°; C5-C6-C7-C8 -68°; C6-C7-C8-O9 -4°, 1.17
- 3: C1-O2-C3-O4 0°; O2-C3-C5-C6 157°; C3-C5-C6-C7 170°; C5-C6-C7-C8 57°; C6-C7-C8-O9 -120°, 1.61
- 4: C1-O2-C3-O4 -1°; O2-C3-C5-C6 -173°; C3-C5-C6-C7 71°; C5-C6-C7-C8 66°; C6-C7-C8-O9 -92°, 2.79
- 5: C1-O2-C3-O4 0°; O2-C3-C5-C6 -171°; C3-C5-C6-C7 69°; C5-C6-C7-C8 65°; C6-C7-C8-O9 -92°, 3.34

COC(=O)C[C@@H](CC=O)[Si](C)(C)C

- 1: C1-O2-C3-O4 5°; O2-C3-C5-C6 90°; C3-C5-C6-C7 55°; C5-C6-C7-C8 -84°; C6-C7-C8-O9 -15°, 0.00
- 2: C1-O2-C3-O4 0°; O2-C3-C5-C6 78°; C3-C5-C6-C7 -73°; C5-C6-C7-C8 -66°; C6-C7-C8-O9 -7°, 2.76
- 3: C1-O2-C3-O4 -1°; O2-C3-C5-C6 149°; C3-C5-C6-C7 159°; C5-C6-C7-C8 -69°; C6-C7-C8-O9 105°, 3.07
- 4: C1-O2-C3-O4 -1°; O2-C3-C5-C6 157°; C3-C5-C6-C7 161°; C5-C6-C7-C8 -69°; C6-C7-C8-O9 -3°, 3.97
- 5: C1-O2-C3-O4 1°; O2-C3-C5-C6 -176°; C3-C5-C6-C7 67°; C5-C6-C7-C8 -153°; C6-C7-C8-O9 4°, 4.23